# Computed effects of one substituent (isolated molecules, 298.15 K, from a machine-learned potential, ±0.5 kcal/mol)

## Bond dissociation enthalpy

substituent,molecule,product,bond dissociation enthalpy (kcal/mol)
cyclopropyl,O=CCC([SiH3])CC1CC1,O=[C]CC([SiH3])CC1CC1 + [H],88.7
benzyl,O=CCC([SiH3])CCc1ccccc1,O=[C]CC([SiH3])CCc1ccccc1 + [H],89.0
methyl,CCC([SiH3])CC=O,CCC([SiH3])C[C]=O + [H],89.1
4-nitrophenyl,O=CCC([SiH3])Cc1ccc([N+](=O)[O-])cc1,O=[C]CC([SiH3])Cc1ccc([N+](=O)[O-])cc1 + [H],89.4
cyano,N#CCC([SiH3])CC=O,N#CCC([SiH3])C[C]=O + [H],90.0

substituent,molecule,product,bond dissociation enthalpy (kcal/mol)
vinyl,C=CN1CCOC(C2CC2)C1,C=CN1[CH]COC(C2CC2)C1 + [H],92.2
hydroxymethyl,OCN1CCOC(C2CC2)C1,OCN1[CH]COC(C2CC2)C1 + [H],92.6
ethyl,CCN1CCOC(C2CC2)C1,CCN1[CH]COC(C2CC2)C1 + [H],93.1
methyl,CN1CCOC(C2CC2)C1,CN1[CH]COC(C2CC2)C1 + [H],93.1
hydroxy,ON1CCOC(C2CC2)C1,ON1[CH]COC(C2CC2)C1 + [H],96.4

## Deprotonation enthalpy

substituent,molecule,product,deprotonation enthalpy (kcal/mol)
nitro,CC(C)CC(=O)c1cccc([N+](=O)[O-])c1,CC(C)[CH-]C(=O)c1cccc([N+](=O)[O-])c1,349.1
acetamido,CC(=O)Nc1cccc(C(=O)CC(C)C)c1,CC(=O)Nc1cccc(C(=O)[CH-]C(C)C)c1,355.7
fluoro,CC(C)CC(=O)c1cccc(F)c1,CC(C)[CH-]C(=O)c1cccc(F)c1,355.8
vinyl,C=Cc1cccc(C(=O)CC(C)C)c1,C=Cc1cccc(C(=O)[CH-]C(C)C)c1,357.7
isopropyl,CC(C)CC(=O)c1cccc(C(C)C)c1,CC(C)[CH-]C(=O)c1cccc(C(C)C)c1,359.2